Calculated tautomers (gas phase, 298.15 K, ±4 kJ/mol):

tautomer A: tautomer B | ΔH (A to B) (kJ/mol) | ΔG (A to B) (kJ/mol)
- COC1CC(O)([N+](=O)[O-])c2nnc(N(C)c3cnn[nH]3)nc2O1: COC1CC(O)([N+](=O)[O-])c2nnc(N(C)c3c[nH]nn3)nc2O1 | -3 | -4
- COC1CC(O)([N+](=O)[O-])c2nnc(N(C)c3cnn[nH]3)nc2O1: COC1CC(O)([N+](=O)[O-])c2nnc(N(C)c3cn[nH]n3)nc2O1 | -12 | -14